# Reaction enthalpies from bond strengths (calculated, gas phase, 298.15 K, bond dissociation enthalpies in kJ/mol, ±3 kJ/mol)

CC(C)(CCl)c1ccc(C#N)cc1 + chloromethane, CCl -> methane, C + CC(C)(CCl)c1ccc(C#N)cc1Cl; broken H-C in CC(C)(CCl)c1ccc(C#N)cc1 468.8, C-Cl in chloromethane, CCl 349.7; formed H-C in methane, C 438.0, C-Cl in CC(C)(CCl)c1ccc(C#N)cc1Cl 384.9; ΔH 818.5 - 822.9 = -4.4 kJ/mol